## Calculated enthalpies of homolysis (isolated molecules, 298.15 K, some bonds left out, ±0.5 kcal/mol)

### ClC1NCCC2CCC21

{"bond": "C-H", "radicals_formed": "ClC1NCCC2[CH]CC21 + [H]", "enthalpy_of_homolysis_kcal_per_mol": 98.8}
{"bond": "C-H", "radicals_formed": "ClC1NCCC2C[CH]C21 + [H]", "enthalpy_of_homolysis_kcal_per_mol": 98.8}
{"bond": "C-H", "radicals_formed": "ClC1NCC[C]2CCC21 + [H]", "enthalpy_of_homolysis_kcal_per_mol": 97.8}
{"bond": "N-H", "radicals_formed": "ClC1[N]CCC2CCC21 + [H]", "enthalpy_of_homolysis_kcal_per_mol": 97.4}
{"bond": "C-H", "radicals_formed": "ClC1NCCC2CC[C]21 + [H]", "enthalpy_of_homolysis_kcal_per_mol": 96.3}
{"bond": "C-H", "radicals_formed": "ClC1NC[CH]C2CCC21 + [H]", "enthalpy_of_homolysis_kcal_per_mol": 95.4}
{"bond": "C-H", "radicals_formed": "Cl[C]1NCCC2CCC12 + [H]", "enthalpy_of_homolysis_kcal_per_mol": 90.6}
{"bond": "C-H", "radicals_formed": "ClC1N[CH]CC2CCC21 + [H]", "enthalpy_of_homolysis_kcal_per_mol": 90.2}
{"bond": "C-Cl", "radicals_formed": "[Cl] + [CH]1NCCC2CCC12", "enthalpy_of_homolysis_kcal_per_mol": 80.2}

### ClC1NCCCS1

{"bond": "C-H", "radicals_formed": "ClC1NC[CH]CS1 + [H]", "enthalpy_of_homolysis_kcal_per_mol": 99.9}
{"bond": "N-H", "radicals_formed": "ClC1[N]CCCS1 + [H]", "enthalpy_of_homolysis_kcal_per_mol": 96.4}
{"bond": "C-H", "radicals_formed": "ClC1NCC[CH]S1 + [H]", "enthalpy_of_homolysis_kcal_per_mol": 94.4}
{"bond": "C-H", "radicals_formed": "Cl[C]1NCCCS1 + [H]", "enthalpy_of_homolysis_kcal_per_mol": 91.6}
{"bond": "C-Cl", "radicals_formed": "[Cl] + [CH]1NCCCS1", "enthalpy_of_homolysis_kcal_per_mol": 76.5}